**Calculated isomers (gas phase, 298.15 K)**

C12H12ClNO3 (±1.1 kJ/mol)

{"isomer": "C=C[C@H](OC/C=C\\c1ccc(Cl)cc1)[N+](=O)[O-]", "relative_enthalpy_kj_per_mol": 6}
{"isomer": "C=C[C@H](OC/C=C/c1ccc(Cl)cc1)[N+](=O)[O-]", "relative_enthalpy_kj_per_mol": 0}

C18H27O2P (±4 kJ/mol)

{"isomer": "CCC[P@](C)[C@H]1CCCc2ccc(CC(=O)OC)c(C)c21", "relative_enthalpy_kj_per_mol": 0}
{"isomer": "CP(C)c1ccc(CO[C@H]2COC[C@H]3CCCC[C@@H]32)cc1", "relative_enthalpy_kj_per_mol": 86}

C9H15N6OP (±3 kJ/mol)

{"isomer": "C=CC[P@](C)c1nnc(NN)nc1NC(C)=O", "relative_enthalpy_kj_per_mol": 0}
{"isomer": "CCc1c(NN/C=N\\O)n[nH]c1[P@](C)CC#N", "relative_enthalpy_kj_per_mol": 125}

C6H11NO (±0.8 kJ/mol)

{"isomer": "NC/C=C\\[C@H]1C[C@H]1O", "relative_enthalpy_kj_per_mol": 0}
{"isomer": "NC/C=C/[C@H]1C[C@@H]1O", "relative_enthalpy_kj_per_mol": 9}
{"isomer": "NC/C=C\\[C@H]1C[C@@H]1O", "relative_enthalpy_kj_per_mol": 11}
{"isomer": "NC/C=C/[C@H]1C[C@H]1O", "relative_enthalpy_kj_per_mol": 6}